Reaction thermochemistry, computed (isolated molecules, 298.15 K, ±0.8 kcal/mol)

reaction: ΔH (kcal/mol); Gibbs energy of reaction (kcal/mol)
- O=C(O)C(O)C(=O)OCc1ccccc1 → O=C(CO)OCc1ccccc1 + O=C=O: -8.6; -20.1